Deprotonation enthalpies of C=C(COC=CC1CO1)OC(C)=O (computed, gas phase, 298.15 K, machine-learned potential, ±2 kJ/mol)

ion formed: atom; deprotonation enthalpy (kJ/mol)
C=C(COC=CC1CO1)OC([CH2-])=O: C; 1498